Bonds broken and formed, calculated (isolated molecules, 298.15 K, bond dissociation enthalpies in kcal/mol, ±0.6 kcal/mol):

C=CCOC(=O)C(O)OC(C)=O + hydrogen peroxide (OO) -> C=CCOO + CC(=O)OC(O)C(=O)O: ΔH -3.5 kcal/mol
  broken: O-C in C=CCOC(=O)C(O)OC(C)=O 101.4, O-O in hydrogen peroxide (OO) 50.1
  formed: O-O in C=CCOO 44.6, C-O in CC(=O)OC(O)C(=O)O 110.4